# Conformers, calculated (gas phase, atoms numbered as in the SMILES, hydrogens last, from a machine-learned potential, ±0.1 kcal/mol)

## CC(=O)CSC(=O)C[SiH3]

conformer: shape, relative energy (kcal/mol)
- 1: C1-C2-C4-S5 152°; C2-C4-S5-C6 -62°; C4-S5-C6-O7 -4°; S5-C6-C8-Si9 -96°, 0.00
- 2: C1-C2-C4-S5 68°; C2-C4-S5-C6 -100°; C4-S5-C6-O7 2°; S5-C6-C8-Si9 99°, 0.27
- 3: C1-C2-C4-S5 147°; C2-C4-S5-C6 -65°; C4-S5-C6-O7 2°; S5-C6-C8-Si9 102°, 0.38

## C=C[C@@H](CF)N/C=C\c1cccs1

- 1: C1-C2-C3-C4 112°; C2-C3-C4-F5 178°; C2-C3-N6-C7 63°; C3-N6-C7-C8 161°; C7-C8-C9-C10 -170°, 0.00
- 2: C1-C2-C3-C4 113°; C2-C3-C4-F5 177°; C2-C3-N6-C7 63°; C3-N6-C7-C8 155°; C7-C8-C9-C10 26°, 0.10
- 3: C1-C2-C3-C4 120°; C2-C3-C4-F5 64°; C2-C3-N6-C7 66°; C3-N6-C7-C8 -161°; C7-C8-C9-C10 169°, 0.61
- 4: C1-C2-C3-C4 120°; C2-C3-C4-F5 65°; C2-C3-N6-C7 65°; C3-N6-C7-C8 -155°; C7-C8-C9-C10 -28°, 0.71
- 5: C1-C2-C3-C4 -133°; C2-C3-C4-F5 -61°; C2-C3-N6-C7 161°; C3-N6-C7-C8 160°; C7-C8-C9-C10 -169°, 0.80

## C/C=C\[C@@H](O)C(C)(C)C

- 1: C2-C3-C4-O5 131°; C3-C4-O5-H16 -49°; C3-C4-C6-C7 -177°, 0.00
- 2: C2-C3-C4-O5 138°; C3-C4-O5-H16 -173°; C3-C4-C6-C7 67°, 1.01
- 3: C2-C3-C4-O5 125°; C3-C4-O5-H16 28°; C3-C4-C6-C7 -60°, 1.40

## C=C/C=C(\C(=O)B(O)O)C(F)F

- 1: C1-C2-C3-C4 -179°; C3-C4-C5-O6 -28°; C4-C5-B7-O8 174°; C5-B7-O8-H17 1°; C5-B7-O9-H18 -179°; hydrogen bond O8-H···O6 2.20 Å, 0.00
- 2: C1-C2-C3-C4 180°; C3-C4-C5-O6 31°; C4-C5-B7-O8 -170°; C5-B7-O8-H17 -1°; C5-B7-O9-H18 178°; hydrogen bond O8-H···O6 2.19 Å, 2.86
- 3: C1-C2-C3-C4 -38°; C3-C4-C5-O6 129°; C4-C5-B7-O8 -11°; C5-B7-O8-H17 3°; C5-B7-O9-H18 2°; hydrogen bond O9-H···O6 2.28 Å, 6.68
- 4: C1-C2-C3-C4 180°; C3-C4-C5-O6 -8°; C4-C5-B7-O8 130°; C5-B7-O8-H17 177°; C5-B7-O9-H18 -177°, 6.98

## c1ccc(Cc2cc3ccccc3o2)cc1

- 1: C3-C4-C5-C6 92°; C4-C5-C6-C7 0°, 0.00
- 2: C3-C4-C5-C6 -99°; C4-C5-C6-C7 0°, 0.04
- 3: C3-C4-C5-C6 -55°; C4-C5-C6-C7 111°, 0.65
- 4: C3-C4-C5-C6 74°; C4-C5-C6-C7 -114°, 0.69
- 5: C3-C4-C5-C6 105°; C4-C5-C6-C7 -107°, 0.80